Isomers (calculated, isolated molecules, 298.15 K):

C12H9N3O (±0.3 kcal/mol):

isomer: ΔH relative to the lowest isomer listed (kcal/mol)
- N#CC[C@@H]1NC(=O)[C@H]1c1ccc(C#N)cc1: 0.0
- N#CC[C@@H]1NC(=O)[C@@H]1c1ccc(C#N)cc1: 0.2

C12H10N2O (±0.7 kcal/mol):

- NC(=O)c1cccnc1-c1ccccc1: 0.0
- Nc1ccc(-c2ncccc2C=O)cc1: 15.4
- COc1ccc(-c2ccc(C#N)cc2)[nH]1: 29.5
- c1cnc(-c2ccncc2)c([C@@H]2CO2)c1: 46.3
- c1cnc([C@@H]2CO2)c(-c2ccncc2)c1: 46.8
- C=C/C=C(/C(=O)CC#N)c1ccncc1: 48.4

C12H20 (±0.2 kcal/mol):

- CC[C@H]1C=C[C@H](C(C)(C)C)C=C1: 0.0
- CC[C@H]1C=C[C@@H](C(C)(C)C)C=C1: 0.0